Bond dissociation enthalpy by substituent (computed, isolated molecules, 298.15 K, ±1.8 kJ/mol)

substituent: molecule, product, bond dissociation enthalpy (kJ/mol)
carboxy: NCCCC(=O)O, [CH2]CN + [CH2]C(=O)O, 364
ethyl: CCCCCN, [CH2]CC + [CH2]CN, 372
4-methylphenyl: Cc1ccc(CCCN)cc1, [CH2]c1ccc(C)cc1 + [CH2]CN, 325
aminomethyl: NCCCCN, [CH2]CN + [CH2]CN, 372
trifluoromethyl: NCCCC(F)(F)F, [CH2]CN + [CH2]C(F)(F)F, 393
benzyl: NCCCCc1ccccc1, [CH2]CN + [CH2]Cc1ccccc1, 375
phosphono: NCCCP(=O)(O)O, [CH2]CN + [CH2]P(=O)(O)O, 404
ethynyl: C#CCCCN, C#C[CH2] + [CH2]CN, 331
chloro: NCCCCl, [CH2]CN + [CH2]Cl, 374
amino: NCCCN, [CH2]N + [CH2]CN, 346
nitro: NCCC[N+](=O)[O-], [CH2]CN + [CH2][N+](=O)[O-], 386
isopropyl: CC(C)CCCN, [CH2]C(C)C + [CH2]CN, 372
acetyl: CC(=O)CCCN, [CH2]C(C)=O + [CH2]CN, 358
mercapto: NCCCS, [CH2]CN + [CH2]S, 352
methylsulfonyl: CS(=O)(=O)CCCN, [CH2]S(C)(=O)=O + [CH2]CN, 394
vinyl: C=CCCCN, [CH2]C=C + [CH2]CN, 313
hydroxymethyl: NCCCCO, [CH2]CN + [CH2]CO, 387
H: CCCN, [CH3] + [CH2]CN, 375
methyl: CCCCN, [CH2]C + [CH2]CN, 371
nitroamino: NCCCN[N+](=O)[O-], [CH2]CN + [CH2]N[N+](=O)[O-], 366